Calculated positions (Å) and forces (eV/Å, ±0.009), distorted molecules. Atoms in the order of the SMILES, hydrogens last

CC(=O)NC[C@@H](C=O)c1ccc(N)cc1

Energy above the relaxed shape: 3.28 eV

atom x y z Fx Fy Fz
C1 -2.75 1.90 3.63 6.97 0.73 2.80
C2 -1.63 1.66 2.65 0.99 2.38 -3.56
O3 -0.43 1.95 2.72 -1.04 -0.74 1.88
N4 -2.04 1.42 1.34 -4.98 -0.84 3.20
C5 -1.12 1.13 0.39 -3.26 -6.45 -4.58
C6 -0.48 -0.32 0.51 -1.39 0.00 -2.70
C7 -1.51 -1.48 0.41 5.15 0.54 1.98
O8 -2.63 -1.32 0.20 -5.08 0.52 -1.24
C9 0.56 -0.60 -0.56 2.67 0.53 1.46
C10 0.29 -0.90 -1.85 0.61 0.12 -2.45
C11 1.26 -1.03 -2.91 -2.09 0.25 4.87
C12 2.56 -0.99 -2.56 0.58 0.17 1.52
N13 3.50 -1.06 -3.50 6.04 -1.44 -1.02
C14 2.97 -0.75 -1.24 -5.34 0.55 1.51
C15 1.97 -0.51 -0.22 -1.82 -2.17 -7.66
H16 -3.64 1.93 3.25 -4.94 0.17 -2.12
H17 -2.45 2.78 4.26 -0.59 -0.44 -0.90
H18 -2.57 1.11 4.30 -0.64 -1.30 1.19
H19 -3.04 0.97 1.25 2.81 1.11 -0.04
H20 -0.36 1.73 0.24 3.66 3.71 -0.23
H21 -1.70 1.03 -0.65 1.18 0.56 1.98
H22 0.03 -0.36 1.40 1.01 -0.32 2.46
H23 -1.09 -2.48 0.65 0.11 -0.01 -0.27
H24 -0.72 -0.93 -2.18 -1.14 -0.18 -0.20
H25 0.91 -1.27 -3.83 -0.78 -0.54 -2.95
H26 4.52 -1.41 -3.16 -3.36 1.28 -0.90
H27 3.29 -1.60 -4.32 -0.38 -0.04 -0.27
H28 3.92 -0.54 -0.99 3.27 0.28 0.56
H29 2.22 -0.25 0.66 1.77 1.56 5.68

C=C/C=C(/C(=O)C(F)(F)F)c1ccccc1

Energy above the relaxed shape: 0.71 eV

atom x y z Fx Fy Fz
C1 0.66 -3.54 0.18 0.01 0.02 0.01
C2 0.45 -2.22 0.31 0.00 -0.03 -0.04
C3 -0.19 -1.45 -0.73 0.00 -0.01 0.04
C4 -0.39 -0.11 -0.69 -0.03 0.01 0.06
C5 -1.14 0.58 -1.77 0.33 0.39 -0.33
O6 -1.40 1.76 -1.75 0.00 0.11 0.17
C7 -1.64 -0.24 -2.99 5.39 6.03 -1.73
F8 -2.40 -1.08 -2.66 -6.75 -7.51 3.12
F9 -2.26 0.55 -3.85 0.01 0.97 -0.76
F10 -0.63 -0.83 -3.63 1.00 0.04 -0.57
C11 0.11 0.75 0.40 -0.02 -0.02 0.01
C12 -0.77 1.54 1.16 0.00 0.00 0.00
C13 -0.29 2.33 2.19 0.02 0.00 0.00
C14 1.07 2.36 2.48 -0.03 -0.01 -0.01
C15 1.95 1.59 1.73 0.03 0.01 0.02
C16 1.47 0.79 0.69 0.01 0.01 0.00
H17 1.12 -4.12 0.96 0.00 -0.01 0.00
H18 0.37 -4.06 -0.72 0.00 -0.01 -0.01
H19 0.75 -1.71 1.22 0.00 0.01 0.01
H20 -0.54 -2.02 -1.58 0.04 0.00 0.01
H21 -1.83 1.53 0.93 0.00 0.00 0.00
H22 -0.98 2.93 2.77 -0.01 0.00 0.00
H23 1.44 2.98 3.28 0.00 0.00 0.00
H24 3.01 1.61 1.94 -0.01 0.00 -0.01
H25 2.15 0.20 0.10 0.00 0.00 0.00

CC(=O)N/C=C/[C@@H](F)C=O

Energy above the relaxed shape: 9.67 eV

atom x y z Fx Fy Fz
C1 -0.91 0.84 -3.54 -11.53 15.15 6.31
C2 -1.36 0.77 -1.95 3.19 0.24 0.70
O3 -2.21 1.47 -1.41 1.63 -1.93 -0.81
N4 -0.32 -0.10 -1.08 -3.22 3.34 -0.59
C5 -0.35 0.15 0.31 18.42 -21.61 -10.85
C6 0.45 -0.79 1.07 0.28 1.76 -3.96
C7 0.39 -0.63 2.47 4.30 -7.46 1.47
F8 -0.18 -1.94 3.03 -0.03 1.55 -0.47
C9 1.65 -0.63 3.29 5.89 5.73 -4.99
O10 2.76 0.24 2.65 -6.04 -5.10 4.07
H11 -2.00 1.01 -3.80 1.85 -0.67 -1.22
H12 -0.36 1.80 -3.59 -0.16 -0.71 -0.22
H13 -0.47 0.12 -3.64 8.31 -14.32 -3.18
H14 0.47 -0.63 -1.48 -0.84 0.56 0.20
H15 -0.83 0.67 0.66 -15.33 16.55 10.64
H16 1.28 -1.50 0.64 -2.17 1.53 0.59
H17 -0.18 0.10 2.67 -4.68 5.36 2.32
H18 1.79 -1.12 4.25 0.11 0.03 0.00

O=C(O)C[C@H]1CC[C@H]([SiH3])CC1

Energy above the relaxed shape: 2.17 eV

atom x y z Fx Fy Fz
O1 1.96 1.55 2.63 0.04 0.03 -0.07
C2 2.44 1.84 1.56 -0.46 -0.12 0.26
O3 3.30 2.86 1.40 -0.01 -0.10 -0.11
C4 2.19 1.12 0.26 0.86 1.80 -1.73
C5 0.95 0.41 0.02 0.60 -6.33 8.91
C6 -0.32 1.03 0.39 -1.12 1.75 -1.50
C7 -1.55 0.13 0.39 0.25 -0.17 -0.09
C8 -1.60 -0.78 -0.84 -0.03 -0.01 -0.02
Si9 -3.09 -1.91 -0.81 -0.02 -0.03 -0.01
C10 -0.29 -1.58 -0.95 -0.05 0.19 0.28
C11 0.93 -0.67 -0.95 -0.13 0.35 -2.58
H12 3.43 3.24 2.28 0.00 -0.04 0.00
H13 3.09 0.54 0.06 -0.24 -0.14 -0.05
H14 2.12 1.86 -0.54 0.98 0.80 -0.06
H15 1.03 -0.42 1.17 -0.20 1.58 -2.26
H16 -0.38 1.71 -0.48 -1.10 0.80 -0.05
H17 -0.31 1.65 1.28 0.37 -0.16 -0.07
H18 -1.53 -0.49 1.30 0.07 -0.02 0.02
H19 -2.46 0.74 0.45 0.10 0.04 0.00
H20 -1.68 -0.15 -1.73 0.00 -0.01 0.02
H21 -3.15 -2.74 -2.03 0.01 0.01 0.01
H22 -3.01 -2.81 0.36 0.00 0.01 0.00
H23 -4.34 -1.12 -0.71 0.00 0.01 0.00
H24 -0.22 -2.27 -0.10 0.03 0.06 0.02
H25 -0.30 -2.20 -1.85 0.07 0.06 0.00
H26 1.84 -1.27 -1.00 0.01 0.30 0.28
H27 0.92 -0.04 -1.85 -0.05 -0.67 -1.19